Conformers, calculated (isolated molecules, atoms numbered as in the SMILES, hydrogens last, from a machine-learned potential, ±0.4 kJ/mol)

**CO[C@H](O)C[C@H]1CC[C@H]2CCC[C@H]2OS1**

conformer: shape | ΔE (kJ/mol)
1: C1-O2-C3-O4 -62°; O2-C3-O4-H20 -81°; O2-C3-C5-C6 65°; C3-C5-C6-C7 -58°; hydrogen bond O4-H···O14 1.79 Å | 0.0
2: C1-O2-C3-O4 -61°; O2-C3-O4-H20 -67°; O2-C3-C5-C6 66°; C3-C5-C6-C7 -67°; hydrogen bond O4-H···O14 1.84 Å | 1.1
3: C1-O2-C3-O4 -66°; O2-C3-O4-H20 -62°; O2-C3-C5-C6 178°; C3-C5-C6-C7 59° | 2.2
4: C1-O2-C3-O4 -66°; O2-C3-O4-H20 -67°; O2-C3-C5-C6 178°; C3-C5-C6-C7 170° | 5.4
5: C1-O2-C3-O4 -67°; O2-C3-O4-H20 -65°; O2-C3-C5-C6 -59°; C3-C5-C6-C7 -180° | 6.2

**CO[C@H](O)C[C@H]1CC[C@@H]2CCC[C@H]2OS1**

1: C1-O2-C3-O4 -69°; O2-C3-O4-H20 -63°; O2-C3-C5-C6 -59°; C3-C5-C6-C7 167° | 0.0
2: C1-O2-C3-O4 -66°; O2-C3-O4-H20 -65°; O2-C3-C5-C6 -54°; C3-C5-C6-C7 173° | 0.4
3: C1-O2-C3-O4 -68°; O2-C3-O4-H20 -64°; O2-C3-C5-C6 -59°; C3-C5-C6-C7 168° | 1.6
4: C1-O2-C3-O4 -64°; O2-C3-O4-H20 -73°; O2-C3-C5-C6 174°; C3-C5-C6-C7 158° | 1.7
5: C1-O2-C3-O4 -68°; O2-C3-O4-H20 -61°; O2-C3-C5-C6 177°; C3-C5-C6-C7 56° | 4.6

**CO[C@H](O)C[C@H]1CC[C@@H]2CCC[C@@H]2OS1**

1: C1-O2-C3-O4 -69°; O2-C3-O4-H20 -63°; O2-C3-C5-C6 -60°; C3-C5-C6-C7 165° | 0.0
2: C1-O2-C3-O4 -69°; O2-C3-O4-H20 -63°; O2-C3-C5-C6 -58°; C3-C5-C6-C7 172° | 0.4
3: C1-O2-C3-O4 -64°; O2-C3-O4-H20 -73°; O2-C3-C5-C6 63°; C3-C5-C6-C7 -59° | 5.8
4: C1-O2-C3-O4 -70°; O2-C3-O4-H20 83°; O2-C3-C5-C6 -58°; C3-C5-C6-C7 167° | 6.1
5: C1-O2-C3-O4 -67°; O2-C3-O4-H20 -64°; O2-C3-C5-C6 -78°; C3-C5-C6-C7 67° | 7.7